## Conformers, calculated (isolated molecules, atoms numbered as in the SMILES, hydrogens last, machine-learned potential, ±0.1 kcal/mol)

### c1nncc2c1N[C@H]1CCCC[C@@H]21

conformer,shape,energy above the lowest (kcal/mol)
1,differs in other angles,0.00
2,N7 on C8 equatorial; C5 on C13 axial,0.86

### CN(C)[C@@H]1CC[C@H](C(F)(F)F)CC1

conformer,shape,energy above the lowest (kcal/mol)
1,C1-N2-C4-C5 -72°; C6-C7-C8-F9 -63°; N2 on C4 equatorial; C8 on C7 axial,0.00
2,C1-N2-C4-C5 180°; C6-C7-C8-F9 -63°; N2 on C4 equatorial; C8 on C7 axial,0.28
3,C1-N2-C4-C5 170°; C6-C7-C8-F9 173°,2.97
4,C1-N2-C4-C5 -178°; C6-C7-C8-F9 -178°,3.07
5,C1-N2-C4-C5 -73°; C6-C7-C8-F9 54°,3.19

### CN(C)[C@@H]1CC[C@@H](C(F)(F)F)CC1

conformer,shape,energy above the lowest (kcal/mol)
1,C1-N2-C4-C5 -59°; C6-C7-C8-F9 61°; N2 on C4 equatorial; C8 on C7 equatorial,0.00
2,C1-N2-C4-C5 -169°; C6-C7-C8-F9 -54°,4.97
3,C1-N2-C4-C5 62°; C6-C7-C8-F9 58°,5.76

### CCO/C(=N\OC(F)(F)F)[C@]1(NNC=O)CCN1C(F)F

conformer,shape,energy above the lowest (kcal/mol)
1,C1-C2-O3-C4 -144°; C2-O3-C4-N5 -47°; C4-N5-O6-C7 177°; N5-O6-C7-F8 -62°; O3-C4-C11-N12 179°,0.00
2,C1-C2-O3-C4 -151°; C2-O3-C4-N5 -38°; C4-N5-O6-C7 -178°; N5-O6-C7-F8 -63°; O3-C4-C11-N12 169°,0.13
3,C1-C2-O3-C4 -158°; C2-O3-C4-N5 -25°; C4-N5-O6-C7 176°; N5-O6-C7-F8 180°; O3-C4-C11-N12 -63°,0.20
4,C1-C2-O3-C4 -123°; C2-O3-C4-N5 49°; C4-N5-O6-C7 -178°; N5-O6-C7-F8 -60°; O3-C4-C11-N12 -74°,0.81
5,C1-C2-O3-C4 159°; C2-O3-C4-N5 30°; C4-N5-O6-C7 178°; N5-O6-C7-F8 -60°; O3-C4-C11-N12 -44°,3.02

### C=C[C@H](S/C=C/[SiH3])C(C)=O

conformer,shape,energy above the lowest (kcal/mol)
1,C1-C2-C3-S4 -110°; C2-C3-S4-C5 -62°; C3-S4-C5-C6 165°; C2-C3-C8-C9 -151°,0.00
2,C1-C2-C3-S4 -124°; C2-C3-S4-C5 178°; C3-S4-C5-C6 166°; C2-C3-C8-C9 43°,0.31
3,C1-C2-C3-S4 121°; C2-C3-S4-C5 -64°; C3-S4-C5-C6 -170°; C2-C3-C8-C9 -144°,0.71
4,C1-C2-C3-S4 -113°; C2-C3-S4-C5 72°; C3-S4-C5-C6 169°; C2-C3-C8-C9 -149°,1.09

### C=C[C@H](S/C=C\[SiH3])C(C)=O

conformer,shape,energy above the lowest (kcal/mol)
1,C1-C2-C3-S4 -111°; C2-C3-S4-C5 -63°; C3-S4-C5-C6 169°; C2-C3-C8-C9 -152°,0.00
2,C1-C2-C3-S4 -122°; C2-C3-S4-C5 178°; C3-S4-C5-C6 174°; C2-C3-C8-C9 42°,0.21
3,C1-C2-C3-S4 -110°; C2-C3-S4-C5 -72°; C3-S4-C5-C6 -151°; C2-C3-C8-C9 -156°,0.29
4,C1-C2-C3-S4 123°; C2-C3-S4-C5 -62°; C3-S4-C5-C6 177°; C2-C3-C8-C9 -143°,0.66
5,C1-C2-C3-S4 122°; C2-C3-S4-C5 -62°; C3-S4-C5-C6 176°; C2-C3-C8-C9 -145°,0.77